Reaction enthalpies from bond strengths (calculated, isolated molecules, 298.15 K, bond dissociation enthalpies in kJ/mol, machine-learned potential, ±3 kJ/mol):

N#CC(O)(CS)CCO + hydrogen ([H][H]) → OCCC(O)CS + hydrogen cyanide (C#N); broken C-C in N#CC(O)(CS)CCO 462.6, H-H in hydrogen ([H][H]) 435.4; formed C-H in OCCC(O)CS 380.4, C-H in hydrogen cyanide (C#N) 528.3; ΔH 898.0 - 908.7 = -10.7 kJ/mol

N#CC(O)(Cc1ccc(N)cc1)C1CCC1 + hydrogen bromide (Br) → NBr + N#CC(O)(Cc1ccccc1)C1CCC1; broken N-C in N#CC(O)(Cc1ccc(N)cc1)C1CCC1 438.1, Br-H in hydrogen bromide (Br) 364.7; formed N-Br in NBr 217.8, C-H in N#CC(O)(Cc1ccccc1)C1CCC1 472.9; ΔH 802.8 - 690.7 = 112.1 kJ/mol

N#CC(O)(Cc1ccco1)OC(F)(F)F + hydrogen chloride (Cl) → N#CC(O)(OC(F)(F)F)C(Cl)c1ccco1 + hydrogen ([H][H]); broken C-H in N#CC(O)(Cc1ccco1)OC(F)(F)F 371.7, Cl-H in hydrogen chloride (Cl) 431.1; formed C-Cl in N#CC(O)(OC(F)(F)F)C(Cl)c1ccco1 281.5, H-H in hydrogen ([H][H]) 435.4; ΔH 802.8 - 716.9 = 85.9 kJ/mol

N#CC(O)(Cc1cccs1)[N+](=O)[O-] + chlorine (ClCl) → N#CC(O)(Cc1ccc(Cl)s1)[N+](=O)[O-] + hydrogen chloride (Cl); broken C-H in N#CC(O)(Cc1cccs1)[N+](=O)[O-] 493.5, Cl-Cl in chlorine (ClCl) 242.0; formed C-Cl in N#CC(O)(Cc1ccc(Cl)s1)[N+](=O)[O-] 409.1, H-Cl in hydrogen chloride (Cl) 431.1; ΔH 735.5 - 840.2 = -104.7 kJ/mol

N#CC(O)(Cl)CCO + methane (C) → 1-propanol (CCCO) + N#CC(O)Cl; broken C-C in N#CC(O)(Cl)CCO 354.5, C-H in methane (C) 438.0; formed C-C in 1-propanol (CCCO) 375.3, C-H in N#CC(O)Cl 370.8; ΔH 792.5 - 746.1 = 46.4 kJ/mol

N#CC(O)(F)CN + chlorine (ClCl) → N#CC(O)(F)CCl + NCl; broken C-N in N#CC(O)(F)CN 384.0, Cl-Cl in chlorine (ClCl) 242.0; formed C-Cl in N#CC(O)(F)CCl 347.1, N-Cl in NCl 256.4; ΔH 626.0 - 603.5 = 22.5 kJ/mol

N#CC(O)(O)Cc1ccc(C(F)(F)F)cc1 + chloromethane (CCl) → Cc1ccc(C(F)(F)F)cc1 + N#CC(O)(O)CCl; broken C-C in N#CC(O)(O)Cc1ccc(C(F)(F)F)cc1 443.9, C-Cl in chloromethane (CCl) 349.7; formed C-C in Cc1ccc(C(F)(F)F)cc1 434.9, C-Cl in N#CC(O)(O)CCl 355.1; ΔH 793.6 - 790.0 = 3.6 kJ/mol